# Conformers (computed, gas phase, atoms numbered as in the SMILES, hydrogens last, ±0.004 eV)

## COC(=O)/C=C/C=C\C=C\C(F)(F)F

| conformer | shape | relative energy (eV) |
| --- | --- | --- |
| 1 | C1-O2-C3-O4 0°; O2-C3-C5-C6 180°; C5-C6-C7-C8 180°; C7-C8-C9-C10 -180°; C9-C10-C11-F12 0° | 0.000 |
| 2 | C1-O2-C3-O4 0°; O2-C3-C5-C6 0°; C5-C6-C7-C8 180°; C7-C8-C9-C10 -180°; C9-C10-C11-F12 0° | 0.025 |
| 3 | C1-O2-C3-O4 0°; O2-C3-C5-C6 -180°; C5-C6-C7-C8 41°; C7-C8-C9-C10 -174°; C9-C10-C11-F12 121° | 0.136 |
| 4 | C1-O2-C3-O4 0°; O2-C3-C5-C6 179°; C5-C6-C7-C8 -174°; C7-C8-C9-C10 41°; C9-C10-C11-F12 121° | 0.137 |
| 5 | C1-O2-C3-O4 0°; O2-C3-C5-C6 -2°; C5-C6-C7-C8 -174°; C7-C8-C9-C10 42°; C9-C10-C11-F12 0° | 0.154 |

## COC(=O)/C=C/C=C/C=C/C1CC1

| conformer | shape | relative energy (eV) |
| --- | --- | --- |
| 1 | C1-O2-C3-O4 0°; O2-C3-C5-C6 180°; C5-C6-C7-C8 179°; C7-C8-C9-C10 179°; C9-C10-C11-C12 -86° | 0.000 |
| 2 | C1-O2-C3-O4 0°; O2-C3-C5-C6 1°; C5-C6-C7-C8 -179°; C7-C8-C9-C10 -179°; C9-C10-C11-C12 15° | 0.028 |
| 3 | C1-O2-C3-O4 1°; O2-C3-C5-C6 179°; C5-C6-C7-C8 179°; C7-C8-C9-C10 27°; C9-C10-C11-C12 87° | 0.133 |
| 4 | C1-O2-C3-O4 1°; O2-C3-C5-C6 1°; C5-C6-C7-C8 -180°; C7-C8-C9-C10 28°; C9-C10-C11-C12 87° | 0.160 |